Calculated conformers of C[Si](C)(C)c1ncc(F)c2cc(SCS(C)(=O)=O)ccc12 (gas phase, atoms numbered as in the SMILES, hydrogens last, ±0.004 eV)

| conformer | shape | ΔE (eV) |
| --- | --- | --- |
| 1 | C1-Si2-C5-N6 119°; C11-C12-S13-C14 93°; C12-S13-C14-S15 89°; S13-C14-S15-C16 60° | 0.000 |
| 2 | C1-Si2-C5-N6 118°; C11-C12-S13-C14 -129°; C12-S13-C14-S15 71°; S13-C14-S15-C16 60° | 0.004 |
| 3 | C1-Si2-C5-N6 120°; C11-C12-S13-C14 -131°; C12-S13-C14-S15 89°; S13-C14-S15-C16 -59° | 0.020 |
| 4 | C1-Si2-C5-N6 119°; C11-C12-S13-C14 -45°; C12-S13-C14-S15 -88°; S13-C14-S15-C16 60° | 0.030 |
| 5 | C1-Si2-C5-N6 0°; C11-C12-S13-C14 -38°; C12-S13-C14-S15 -73°; S13-C14-S15-C16 -60° | 0.034 |